Calculated vibrations (isolated molecules, harmonic)

**CCC/C(=N/C)[S@@](C)=O, C6H13NOS**

Frequencies (harmonic, cm-1): 58, 64, 88, 128, 141, 199, 204, 228, 246, 272, 294, 329, 334, 417, 466, 590, 666, 696, 753, 870, 907, 952, 968, 985, 1060, 1092, 1104, 1111, 1127, 1161, 1197, 1273, 1312, 1328, 1341, 1388, 1416, 1437, 1453, 1468, 1473, 1491, 1501, 1508, 1513, 1516, 1710, 3019, 3035, 3041, 3046, 3054, 3084, 3094, 3107, 3118, 3119, 3123, 3154, 3157
Zero-point energy: 117.2 kcal/mol
Entropy at 298.15 K (vibrations below 60 cm^-1 counted as 60): 446.8 J/(mol K)
Rotational constants (GHz): 1.809, 0.980, 0.726

**CC(C)(C)[C@@H](O)c1ncc2ncccc2n1, C12H15N3O**

Frequencies (harmonic, cm-1): 31, 51, 71, 159, 174, 185, 222, 248, 261, 282, 294, 303, 350, 367, 380, 404, 426, 443, 468, 493, 524, 545, 571, 594, 644, 713, 775, 789, 805, 821, 850, 912, 947, 954, 956, 964, 970, 983, 984, 1010, 1043, 1049, 1052, 1106, 1133, 1197, 1222, 1242, 1255, 1264, 1276, 1312, 1350, 1355, 1361, 1396, 1399, 1404, 1420, 1431, 1458, 1484, 1487, 1495, 1496, 1507, 1510, 1512, 1525, 1609, 1623, 1653, 3029, 3031, 3035, 3049, 3099, 3102, 3106, 3117, 3121, 3134, 3174, 3174, 3200, 3215, 3738
Zero-point energy: 161.4 kcal/mol
Entropy at 298.15 K (vibrations below 60 cm^-1 counted as 60): 490.8 J/(mol K)
Rotational constants (GHz): 1.321, 0.314, 0.286

**C=C(/C=C/C1CCC1)c1ccc(Cl)cc1, C14H15Cl**

Frequencies (harmonic, cm-1): 31, 38, 49, 83, 100, 146, 165, 192, 233, 274, 302, 316, 379, 393, 417, 451, 500, 567, 614, 625, 650, 659, 710, 747, 779, 787, 808, 844, 854, 867, 910, 914, 938, 951, 968, 979, 986, 993, 1000, 1035, 1039, 1106, 1117, 1120, 1142, 1189, 1196, 1204, 1232, 1256, 1258, 1265, 1284, 1293, 1296, 1323, 1330, 1358, 1385, 1424, 1448, 1482, 1492, 1517, 1531, 1609, 1639, 1652, 1694, 3052, 3055, 3061, 3069, 3116, 3120, 3134, 3136, 3141, 3147, 3190, 3191, 3212, 3213, 3241
Zero-point energy: 156.1 kcal/mol
Entropy at 298.15 K (vibrations below 60 cm^-1 counted as 60): 500.9 J/(mol K)
Rotational constants (GHz): 0.842, 0.237, 0.199

**C=C(/C=C\C1CCC1)c1ccc(Cl)cc1, C14H15Cl**

Frequencies (harmonic, cm-1): 31, 41, 62, 73, 110, 136, 164, 205, 238, 273, 311, 354, 391, 414, 419, 456, 522, 576, 616, 624, 649, 679, 720, 747, 765, 787, 804, 814, 844, 857, 911, 913, 939, 942, 955, 969, 986, 993, 1000, 1034, 1038, 1103, 1113, 1120, 1126, 1162, 1195, 1204, 1236, 1255, 1260, 1269, 1282, 1286, 1296, 1323, 1347, 1358, 1421, 1425, 1466, 1481, 1491, 1516, 1530, 1608, 1637, 1645, 1686, 3052, 3055, 3069, 3098, 3116, 3118, 3122, 3134, 3148, 3156, 3189, 3190, 3210, 3212, 3241
Zero-point energy: 156.3 kcal/mol
Entropy at 298.15 K (vibrations below 60 cm^-1 counted as 60): 497.0 J/(mol K)
Rotational constants (GHz): 0.692, 0.367, 0.269